## Geometry, computed (isolated molecules, Å, at the energy minimum)

33
C8H19N2O2PS
C 2.7118 -2.3779 0.9269
P 2.5435 -0.5809 0.6032
C 0.3377 0.7632 -0.4965
H 0.8140 0.8294 -1.4740
H -3.0984 -1.8290 0.7000
C -1.4366 -0.6324 1.3780
H 0.6685 1.6167 0.1037
H -1.9900 4.0501 -0.1652
C -1.1776 0.8217 -0.6552
H -2.9646 0.6705 0.5460
N 0.0232 -0.7350 1.4840
H -0.4965 4.0862 -0.9311
H -1.8123 -0.6062 2.4024
C 0.7295 -0.5338 0.2186
H -1.5069 0.0480 -1.3552
H -1.6179 1.5133 1.3176
H 3.1552 0.4861 -1.5087
C -2.0100 -1.8741 0.7101
H 2.7101 -1.2148 -1.7704
H 0.5018 -1.3830 -0.4354
H -1.6743 -1.9791 -0.3210
H 2.3609 -2.9737 0.0825
S -1.6899 2.3022 -1.4974
H 4.2790 -0.7918 -1.0635
N -1.2001 3.5119 -0.4900
H 3.7567 -2.6166 1.1206
C -1.8836 0.6626 0.6848
C 3.2242 -0.5213 -1.1022
H 2.1270 -2.6314 1.8087
O -0.9218 2.4040 -2.6994
H 0.3561 -0.0422 2.1466
H -1.6991 -2.7633 1.2547
O -3.1195 2.3207 -1.5232

Structure: C[C@@H]1C[C@@H](S(N)(=O)=O)C[C@@H](P(C)C)N1